Heats of reaction, calculated (gas phase, 298.15 K, ±0.03 eV)

reaction: heat of reaction (eV), ΔG (eV)
- CNC(=O)CCS(C)=O + O -> CS(=O)CCC(=O)O + CN: 0.391, 0.372
- CCS(C)=O + O=C=O -> CS(=O)CCC(=O)O: 0.316, 0.832
- O=C(O)CCS(=O)CCl + Cl -> CS(=O)CCC(=O)O + ClCl: 1.074, 1.100
- CC(=O)O + CCS(C)=O -> CS(=O)CCC(=O)O + C: -0.078, 0.091
- CS(=O)CC(Cl)C(=O)O + Cl -> CS(=O)CCC(=O)O + ClCl: 1.064, 1.096
- COC(=O)CCS(C)=O + O -> CS(=O)CCC(=O)O + CO: 0.231, 0.219
- CCCS(C)=O + O=CO -> CS(=O)CCC(=O)O + C: -0.402, -0.255